Relaxed molecules: calculated positions (bohr); atoms in no particular order

atom x y z
H1 0.991 -2.142 -2.984
F2 4.350 -1.299 5.412
O3 -3.603 -1.755 -4.888
H4 -0.933 -3.039 -0.431
O5 1.153 -0.122 2.951
Br6 0.226 3.535 -3.244
C7 0.201 -1.495 -1.197
C8 -3.667 0.006 -3.456
F9 4.196 2.535 4.113
C10 2.763 0.564 4.776
F11 1.442 1.194 6.794
H12 -2.326 1.481 0.069
C13 2.316 -0.892 0.612
C14 -1.558 0.711 -1.669
H15 3.494 0.642 -0.093
H16 -6.877 1.045 -4.474
O17 -5.644 1.580 -3.240
H18 3.476 -2.556 0.950

Bonds of each atom but hydrogen, with their lengths:
F2: C10 2.529
O3: C8 2.271
O5: C10 2.529, C13 2.723
Br6: C14 3.693
C7: H1 2.058, H4 2.063, C13 2.848, C14 2.861
C8: O3 2.271, C14 2.853, O17 2.536
F9: C10 2.525
C10: F2 2.529, O5 2.529, F9 2.525, F11 2.493
F11: C10 2.493
C13: O5 2.723, C7 2.848, H15 2.059, H18 2.056
C14: Br6 3.693, C7 2.861, C8 2.853, H12 2.050
O17: C8 2.536, H16 1.825

Double bond: O3=C8

SMILES: O=C(O)[C@H](Br)CCOC(F)(F)F

Atoms in the order of the SMILES: O3, C8, O17, C14, Br6, C7, C13, O5, C10, F11, F9, F2


atom x y z
C1 -1.713 -3.910 -3.001
H2 4.973 5.017 -1.558
C3 -0.060 1.575 0.937
H4 4.490 1.980 3.424
C5 -3.522 -6.099 -2.808
H6 -3.040 -2.538 0.396
F7 -3.049 -0.497 3.607
H8 1.002 -0.031 -2.533
H9 -4.396 -6.394 -4.641
H10 -4.974 -5.817 -1.381
H11 4.744 1.599 -1.247
C12 -1.642 1.646 3.268
H13 -2.447 -7.790 -2.340
N14 -1.804 -2.239 -1.009
F15 -3.327 3.597 3.148
H16 4.751 5.411 3.199
C17 4.264 3.431 -0.488
C18 4.129 3.670 2.339
C19 1.745 3.722 0.771
C20 -0.214 -0.164 -0.898
H21 0.869 5.563 0.594
O22 -0.258 -3.654 -4.755
H23 -0.521 1.918 4.973

Bonds of each atom but hydrogen, with their lengths:
C1: C5 2.846, N14 2.602, O22 2.293
C3: C12 2.818, C19 2.810, C20 2.533
C5: C1 2.846, H9 2.052, H10 2.055, H13 2.058
F7: C12 2.586
C12: C3 2.818, F7 2.586, F15 2.581, H23 2.059
N14: C1 2.602, H6 1.895, C20 2.616
F15: C12 2.581
C17: H2 2.040, H11 2.040, C18 2.840, C19 2.831
C18: H4 2.041, H16 2.039, C17 2.840, C19 2.854
C19: C3 2.810, C17 2.831, C18 2.854, H21 2.046
C20: C3 2.533, H8 2.042, N14 2.616
O22: C1 2.293

Double bonds: C1=O22, C3=C20

SMILES: CC(=O)N/C=C(\C(F)F)C1CC1

Atoms in the order of the SMILES: C5, C1, O22, N14, C20, C3, C12, F15, F7, C19, C17, C18